## Electron affinities of radicals (calculated, gas phase, 298.15 K, ±0.5 kcal/mol)

{"radical": "[NH]Cc1cncnn1", "anion": "[NH-]Cc1cncnn1", "electron_affinity_kcal_per_mol": 37.5}